# Enthalpies of isomers (calculated, isolated molecules, 298.15 K)

## C8H7NOS (±0.5 kcal/mol)

isomer: relative enthalpy (kcal/mol)
Oc1c[nH]c2cc(S)ccc12: 5.9
Oc1ccc2c(S)c[nH]c2c1: 0.0
Nc1ccc2cc(S)oc2c1: 7.5
Nc1cc2ccc(S)cc2o1: 5.7

## C12H13ClN4O2 (±0.8 kcal/mol)

Cc1cc(NC(=O)[C@H](N)NO)cc2cncc(Cl)c12: 0.0
CN1c2nonc2CO[C@H]1NCc1cccc(Cl)c1: 47.0

## C10H19N3 (±0.2 kcal/mol)

C1CC[C@]23CCCN[C@@H]2NN[C@@H]3C1: 1.2
C1CC[C@]23CCCN[C@H]2NN[C@@H]3C1: 0.0
C1CC[C@]23CCCN[C@H]2NN[C@H]3C1: 0.3
C1CC[C@]23CCCN[C@@H]2NN[C@H]3C1: 25.3

## C9H14 (±0.19 kcal/mol)

C#C[C@H]1CC[C@H](CC)C1: 0.0
C#C[C@H]1CC[C@@H](CC)C1: 0.0

## C10H13N3 (±0.6 kcal/mol)

CN(C)c1cccc2cc(N)[nH]c12: 0.0
CN(C)/C=C/C=N/c1ccncc1: 25.0
CC[C@](N)(C#N)Cc1ccncc1: 1.1
c1nnc2c(n1)C[C@H]1CCCC[C@@H]21: 13.1

## C16H19N3O4S (±0.3 kcal/mol)

NC(=O)[C@H]1CS[C@@H]2CCOC[C@]2(OCc2coc3ncncc23)C1: 5.9
NC(=O)[C@H]1CS[C@@H]2CCOC[C@@]2(OCc2coc3ncncc23)C1: 0.0
NC(=O)[C@H]1CS[C@H]2CCOC[C@@]2(OCc2coc3ncncc23)C1: 4.3
NC(=O)[C@H]1CS[C@H]2CCOC[C@]2(OCc2coc3ncncc23)C1: 6.3

## C10H14OS (±0.2 kcal/mol)

C#C[C@H]1C[C@@H]2CCCCS[C@@H]2O1: 0.0
C#C[C@H]1C[C@H]2CCCCS[C@@H]2O1: 3.4
C#C[C@H]1C[C@@H]2CCCCS[C@H]2O1: 3.4
C#C[C@H]1C[C@H]2CCCCS[C@H]2O1: 0.6

## C16H19N3O4 (±1 kcal/mol)

O=C(OC(=O)[C@H]1CCC[C@H]2CCC[C@@H]21)c1nccnc1/C=N/O: 31.0
CCO/C(=N/OCCO)c1cc2c(C)cc(C(C)=O)cc2nn1: 67.0
CNc1cccc(NC(=O)OC)c1OCCC(=O)c1cc[nH]c1: 0.0